## Calculated enthalpies of homolysis (gas phase, 298.15 K, ±2 kJ/mol)

### CSc1ccc(S(C)(=O)=O)nc1

bond  radicals formed                                   enthalpy of homolysis (kJ/mol)
C-H   CSc1c[c]c(S(C)(=O)=O)nc1 + [H] (hydrogen atom)    483.4
C-H   CSc1[c]cc(S(C)(=O)=O)nc1 + [H] (hydrogen atom)    468.7
C-H   CSc1[c]nc(S(C)(=O)=O)cc1 + [H] (hydrogen atom)    450.0
C-H   [CH2]S(=O)(=O)c1ccc(SC)cn1 + [H] (hydrogen atom)  437.9
C-H   [CH2]Sc1ccc(S(C)(=O)=O)nc1 + [H] (hydrogen atom)  396.5
C-S   C[S] + CS(=O)(=O)c1cc[c]cn1                       366.5
C-S   CSc1cc[c]nc1 + C[S](=O)=O                         324.5
C-S   CSc1ccc([S](=O)=O)nc1 + [CH3] (methyl radical)    305.3
C-S   [CH3] (methyl radical) + CS(=O)(=O)c1ccc([S])cn1  290.9

### Nc1cc(C(F)(F)F)[nH]n1

bond  radicals formed                                 enthalpy of homolysis (kJ/mol)
C-H   Nc1[c]c(C(F)(F)F)[nH]n1 + [H] (hydrogen atom)   508.9
C-F   Nc1cc([C](F)F)[nH]n1 + [F] (fluorine atom)      499.8
C-C   Nc1c[c][nH]n1 + F[C](F)F                        479.3
C-N   [NH2] (amino radical) + FC(F)(F)c1c[c]n[nH]1    461.3
N-H   NC1=N[N]C(C(F)(F)F)=C1 + [H] (hydrogen atom)    392.6
N-H   [NH]c1cc(C(F)(F)F)[nH]n1 + [H] (hydrogen atom)  386.1

### N#CC1C=C1C(F)(F)F

bond  radicals formed                            enthalpy of homolysis (kJ/mol)
C-C   [C]#N + FC(F)(F)C1=C[CH]1                  502.6
C-H   N#CC1[C]=C1C(F)(F)F + [H] (hydrogen atom)  475.4
C-F   N#CC1C=C1[C](F)F + [F] (fluorine atom)     472.2
C-C   N#CC1[C]=C1 + F[C](F)F                     434.7
C-H   N#C[C]1C=C1C(F)(F)F + [H] (hydrogen atom)  411.2

### C#CCCC(=S)c1ccc(N)cc1

bond  radicals formed                                 enthalpy of homolysis (kJ/mol)
C-H   [C]#CCCC(=S)c1ccc(N)cc1 + [H] (hydrogen atom)   557.5
C-C   [C]#C + [CH2]CC(=S)c1ccc(N)cc1                  523.9
C-H   C#CCCC(=S)c1c[c]c(N)cc1 + [H] (hydrogen atom)   473.5
C-H   C#CCCC(=S)c1[c]cc(N)cc1 + [H] (hydrogen atom)   465.3
C-N   C#CCCC(=S)c1cc[c]cc1 + [NH2] (amino radical)    446.4
C-C   C#CCC[C]=S + Nc1cc[c]cc1                        428.6
N-H   C#CCCC(=S)c1ccc([NH])cc1 + [H] (hydrogen atom)  380.3
C-H   C#C[CH]CC(=S)c1ccc(N)cc1 + [H] (hydrogen atom)  370.0
C-H   C#CC[CH]C(=S)c1ccc(N)cc1 + [H] (hydrogen atom)  348.5
C-C   C#CC[CH2] + Nc1ccc([C]=S)cc1                    344.9
C-C   C#C[CH2] + [CH2]C(=S)c1ccc(N)cc1                261.2